Electron affinities of radicals, computed (isolated molecules, 298.15 K, from a machine-learned potential, ±2 kJ/mol):

radical: anion, electron affinity (kJ/mol)
CC(=O)[C]1CC=CCC1: CC(=O)[C-]1CC=CCC1, 146
CC(=O)[C]1C=CCCC1: CC(=O)[C-]1C=CCCC1, 155
[CH2]C(=O)C1C=CCCC1: [CH2-]C(=O)C1C=CCCC1, 186
[CH2]C(=O)C1CC=CCC1: [CH2-]C(=O)C1CC=CCC1, 188
[C]#CC1CC=CCC1: [C-]#CC1CC=CCC1, 283
[C]#CC1C=CCCC1: [C-]#CC1C=CCCC1, 284